**Conformers, calculated (isolated molecules, atoms numbered as in the SMILES, hydrogens last, machine-learned potential, ±0.004 eV)**

C[C@@H](c1cocn1)[C@@H]1[C@H](F)CO[C@@H]1Nc1nc(N(C)C(N)=O)ns1

conformer: shape | ΔE (eV)
- 1: C1-C2-C3-C4 -115°; C1-C2-C8-C9 178°; O12-C13-N14-C15 85°; C13-N14-C15-N16 21°; N16-C17-N18-C19 0°; hydrogen bond N21-H···N23 1.88 Å | 0.000
- 2: C1-C2-C3-C4 -116°; C1-C2-C8-C9 178°; O12-C13-N14-C15 75°; C13-N14-C15-N16 -166°; N16-C17-N18-C19 176°; hydrogen bond N21-H···N16 1.90 Å | 0.006
- 3: C1-C2-C3-C4 -114°; C1-C2-C8-C9 178°; O12-C13-N14-C15 77°; C13-N14-C15-N16 -166°; N16-C17-N18-C19 -177°; hydrogen bond N21-H···N16 1.90 Å | 0.007
- 4: C1-C2-C3-C4 0°; C1-C2-C8-C9 170°; O12-C13-N14-C15 79°; C13-N14-C15-N16 -165°; N16-C17-N18-C19 179°; hydrogen bond N21-H···N16 1.90 Å | 0.059
- 5: C1-C2-C3-C4 3°; C1-C2-C8-C9 170°; O12-C13-N14-C15 88°; C13-N14-C15-N16 17°; N16-C17-N18-C19 -179°; hydrogen bond N21-H···N16 1.90 Å | 0.068

C[C@@H](c1cocn1)[C@H]1[C@@H](F)CO[C@@H]1Nc1nc(N(C)C(N)=O)ns1

- 1: C1-C2-C3-C4 -113°; C1-C2-C8-C9 61°; O12-C13-N14-C15 115°; C13-N14-C15-N16 161°; N16-C17-N18-C19 0°; hydrogen bond N21-H···N23 1.88 Å | 0.000
- 2: C1-C2-C3-C4 0°; C1-C2-C8-C9 -69°; O12-C13-N14-C15 79°; C13-N14-C15-N16 -166°; N16-C17-N18-C19 0°; hydrogen bond N21-H···N23 1.88 Å | 0.159
- 3: C1-C2-C3-C4 1°; C1-C2-C8-C9 -68°; O12-C13-N14-C15 80°; C13-N14-C15-N16 17°; N16-C17-N18-C19 -180°; hydrogen bond N21-H···N16 1.90 Å | 0.198
- 4: C1-C2-C3-C4 -123°; C1-C2-C8-C9 155°; O12-C13-N14-C15 85°; C13-N14-C15-N16 -160°; N16-C17-N18-C19 0°; hydrogen bond N21-H···N23 1.88 Å | 0.215
- 5: C1-C2-C3-C4 -108°; C1-C2-C8-C9 -53°; O12-C13-N14-C15 81°; C13-N14-C15-N16 -165°; N16-C17-N18-C19 176°; hydrogen bond N21-H···N16 1.90 Å | 0.230

C[C@@H](c1cocn1)[C@H]1[C@H](F)CO[C@@H]1Nc1nc(N(C)C(N)=O)ns1

- 1: C1-C2-C3-C4 4°; C1-C2-C8-C9 171°; O12-C13-N14-C15 110°; C13-N14-C15-N16 15°; N16-C17-N18-C19 -178°; hydrogen bond N21-H···N16 1.90 Å | 0.000
- 2: C1-C2-C3-C4 -121°; C1-C2-C8-C9 -53°; O12-C13-N14-C15 69°; C13-N14-C15-N16 14°; N16-C17-N18-C19 178°; hydrogen bond N21-H···N16 1.90 Å | 0.054
- 3: C1-C2-C3-C4 14°; C1-C2-C8-C9 168°; O12-C13-N14-C15 160°; C13-N14-C15-N16 13°; N16-C17-N18-C19 1°; hydrogen bond N21-H···N23 1.88 Å | 0.067
- 4: C1-C2-C3-C4 32°; C1-C2-C8-C9 66°; O12-C13-N14-C15 151°; C13-N14-C15-N16 168°; N16-C17-N18-C19 1°; hydrogen bond N21-H···N23 1.88 Å | 0.092
- 5: C1-C2-C3-C4 -124°; C1-C2-C8-C9 153°; O12-C13-N14-C15 -57°; C13-N14-C15-N16 -152°; N16-C17-N18-C19 -1°; hydrogen bond N21-H···N23 1.88 Å | 0.092

C[C@@H](c1cocn1)[C@@H]1CCCC[C@@H](NC(=O)CNNC#N)C1

- 1: C1-C2-C3-C4 -131°; C1-C2-C8-C9 -69°; C12-C13-N14-C15 -78°; C13-N14-C15-O16 -1°; N14-C15-C17-N18 164°; hydrogen bond N19-H···O16 2.26 Å | 0.000
- 2: C1-C2-C3-C4 -126°; C1-C2-C8-C9 -53°; C12-C13-N14-C15 -109°; C13-N14-C15-O16 -2°; N14-C15-C17-N18 174°; hydrogen bond N19-H···O16 2.12 Å | 0.046
- 3: C1-C2-C3-C4 -130°; C1-C2-C8-C9 -69°; C12-C13-N14-C15 60°; C13-N14-C15-O16 -1°; N14-C15-C17-N18 168°; hydrogen bond N19-H···O16 2.25 Å | 0.065
- 4: C1-C2-C3-C4 29°; C1-C2-C8-C9 -173°; C12-C13-N14-C15 -155°; C13-N14-C15-O16 6°; N14-C15-C17-N18 -167°; hydrogen bond N19-H···O16 2.19 Å | 0.100
- 5: C1-C2-C3-C4 31°; C1-C2-C8-C9 -172°; C12-C13-N14-C15 -147°; C13-N14-C15-O16 -170°; N14-C15-C17-N18 -172°; hydrogen bond N19-H···O16 2.16 Å | 0.126

C[C@@H](c1csc2cc(COC(=O)C3CCCCC3)ccc12)N(C)C

- 1: C1-C2-C3-C4 5°; C7-C8-C9-O10 -106°; C8-C9-O10-C11 80°; C9-O10-C11-O12 7°; O10-C11-C13-C14 77°; C11 on C13 equatorial | 0.000
- 2: C1-C2-C3-C4 5°; C7-C8-C9-O10 -105°; C8-C9-O10-C11 81°; C9-O10-C11-O12 5°; O10-C11-C13-C14 75°; C11 on C13 equatorial | 0.001
- 3: C1-C2-C3-C4 -105°; C7-C8-C9-O10 -102°; C8-C9-O10-C11 82°; C9-O10-C11-O12 4°; O10-C11-C13-C14 56°; C11 on C13 equatorial | 0.006
- 4: C1-C2-C3-C4 92°; C7-C8-C9-O10 -122°; C8-C9-O10-C11 -177°; C9-O10-C11-O12 1°; O10-C11-C13-C14 -158°; C11 on C13 equatorial | 0.040
- 5: C1-C2-C3-C4 92°; C7-C8-C9-O10 77°; C8-C9-O10-C11 82°; C9-O10-C11-O12 4°; O10-C11-C13-C14 140°; C11 on C13 equatorial | 0.054

C[C@@H](c1csc2ccncc12)[C@@H]1O[C@H]1/C=N/O

- 1: C1-C2-C3-C4 19°; C1-C2-C12-O13 155°; O13-C14-C15-N16 -141°; C15-N16-O17-H29 -179° | 0.000
- 2: C1-C2-C3-C4 48°; C1-C2-C12-O13 -72°; O13-C14-C15-N16 -141°; C15-N16-O17-H29 -179° | 0.001
- 3: C1-C2-C3-C4 50°; C1-C2-C12-O13 -72°; O13-C14-C15-N16 -141°; C15-N16-O17-H29 -179° | 0.002
- 4: C1-C2-C3-C4 51°; C1-C2-C12-O13 43°; O13-C14-C15-N16 -141°; C15-N16-O17-H29 -179° | 0.051